Computed bond dissociation enthalpies (isolated molecules, 298.15 K, ±0.5 kcal/mol):

**OB(O)OCc1ccc(Cl)cc1**

bond,radicals formed,bond dissociation enthalpy (kcal/mol)
C-O,[O]B(O)O + [CH2]c1ccc(Cl)cc1,83.6
C-H,OB(O)O[CH]c1ccc(Cl)cc1 + hydrogen atom ([H]),83.8
C-Cl,OB(O)OCc1cc[c]cc1 + chlorine atom ([Cl]),97.1
C-C,[CH2]OB(O)O + Clc1cc[c]cc1,101.1
C-H,OB(O)OCc1[c]cc(Cl)cc1 + hydrogen atom ([H]),113.1
C-H,OB(O)OCc1c[c]c(Cl)cc1 + hydrogen atom ([H]),114.4
O-H,[O]B(O)OCc1ccc(Cl)cc1 + hydrogen atom ([H]),120.1
B-O,O[B]O + [O]Cc1ccc(Cl)cc1,136.0
B-O,hydroxyl radical ([OH]) + O[B]OCc1ccc(Cl)cc1,148.7

**OB(O)OCc1ccc(F)cc1**

bond,radicals formed,bond dissociation enthalpy (kcal/mol)
C-O,[O]B(O)O + [CH2]c1ccc(F)cc1,84.1
C-H,OB(O)O[CH]c1ccc(F)cc1 + hydrogen atom ([H]),84.6
C-C,[CH2]OB(O)O + Fc1cc[c]cc1,101.3
C-H,OB(O)OCc1[c]cc(F)cc1 + hydrogen atom ([H]),113.5
C-H,OB(O)OCc1c[c]c(F)cc1 + hydrogen atom ([H]),115.4
O-H,[O]B(O)OCc1ccc(F)cc1 + hydrogen atom ([H]),120.1
C-F,OB(O)OCc1cc[c]cc1 + fluorine atom ([F]),126.7
B-O,O[B]O + [O]Cc1ccc(F)cc1,136.2
B-O,hydroxyl radical ([OH]) + O[B]OCc1ccc(F)cc1,148.7

**OB(O)OCc1ccccc1**

bond,radicals formed,bond dissociation enthalpy (kcal/mol)
C-O,[O]B(O)O + benzyl radical ([CH2]c1ccccc1),83.5
C-H,OB(O)O[CH]c1ccccc1 + hydrogen atom ([H]),83.8
C-C,[CH2]OB(O)O + phenyl radical ([c]1ccccc1),100.0
C-H,OB(O)OCc1c[c]ccc1 + hydrogen atom ([H]),112.3
C-H,OB(O)OCc1cc[c]cc1 + hydrogen atom ([H]),112.5
C-H,OB(O)OCc1[c]cccc1 + hydrogen atom ([H]),112.6
O-H,[O]B(O)OCc1ccccc1 + hydrogen atom ([H]),119.7
B-O,O[B]O + [O]Cc1ccccc1,135.5
B-O,hydroxyl radical ([OH]) + O[B]OCc1ccccc1,148.4

**OB(O)OCc1ccco1**

bond,radicals formed,bond dissociation enthalpy (kcal/mol)
C-O,[O]B(O)O + [CH2]c1ccco1,79.5
C-H,OB(O)O[CH]c1ccco1 + hydrogen atom ([H]),83.4
C-C,[CH2]OB(O)O + [c]1ccco1,108.4
C-H,OB(O)OCc1cc[c]o1 + hydrogen atom ([H]),119.0
C-H,OB(O)OCc1c[c]co1 + hydrogen atom ([H]),119.3
O-H,[O]B(O)OCc1ccco1 + hydrogen atom ([H]),119.5
C-H,OB(O)OCc1[c]cco1 + hydrogen atom ([H]),119.8
B-O,O[B]O + [O]Cc1ccco1,136.1
B-O,hydroxyl radical ([OH]) + O[B]OCc1ccco1,149.7

**OB(O)OCc1ccncc1**

bond,radicals formed,bond dissociation enthalpy (kcal/mol)
C-H,OB(O)O[CH]c1ccncc1 + hydrogen atom ([H]),83.8
C-O,[O]B(O)O + [CH2]c1ccncc1,84.3
C-C,[CH2]OB(O)O + [c]1ccncc1,99.8
C-H,OB(O)OCc1c[c]ncc1 + hydrogen atom ([H]),107.3
C-H,OB(O)OCc1[c]cncc1 + hydrogen atom ([H]),113.1
O-H,[O]B(O)OCc1ccncc1 + hydrogen atom ([H]),120.3
B-O,O[B]O + [O]Cc1ccncc1,135.8
B-O,hydroxyl radical ([OH]) + O[B]OCc1ccncc1,148.4

**OCCOB(O)O**

bond,radicals formed,bond dissociation enthalpy (kcal/mol)
C-C,[CH2]O + [CH2]OB(O)O,86.2
C-H,O[CH]COB(O)O + hydrogen atom ([H]),95.7
C-O,hydroxyl radical ([OH]) + [CH2]COB(O)O,95.9
C-H,OC[CH]OB(O)O + hydrogen atom ([H]),97.6
C-O,[CH2]CO + [O]B(O)O,98.2
O-H,[O]CCOB(O)O + hydrogen atom ([H]),107.0
O-H,[O]B(O)OCCO + hydrogen atom ([H]),119.9
B-O,[O]CCO + O[B]O,136.2
B-O,O[B]OCCO + hydroxyl radical ([OH]),150.4